# Calculated reaction energies (gas phase, 298.15 K, ±0.04 eV)

reaction,ΔH (eV),Gibbs energy of reaction (eV)
CCc1ccc2cccc(N)c2c1 + chlorine (ClCl) = CCc1cc(Cl)c2cccc(N)c2c1 + hydrogen chloride (Cl),-1.276,-1.252
CCc1ccc2cccc(N)c2c1 + nitric acid (O[N+](=O)[O-]) = CCc1ccc2ccc([N+](=O)[O-])c(N)c2c1 + water (O),-1.447,-1.382
CCc1ccc2cccc(N)c2c1 + chlorine (ClCl) = Nc1cccc2ccc(CCCl)cc12 + hydrogen chloride (Cl),-1.254,-1.230
CCc1ccc2cccc(N)c2c1 + chlorine (ClCl) = CC(Cl)c1ccc2cccc(N)c2c1 + hydrogen chloride (Cl),-1.323,-1.283
CCc1ccc2cccc(N)c2c1 + chlorine (ClCl) = CCc1ccc2cc(Cl)cc(N)c2c1 + hydrogen chloride (Cl),-1.297,-1.276
CCc1ccc2cccc(N)c2c1 + nitric acid (O[N+](=O)[O-]) = CCc1cc([N+](=O)[O-])c2cccc(N)c2c1 + water (O),-1.179,-1.118
CCc1ccc2cccc(N)c2c1 + methane (C) = ethane (CC) + Cc1ccc2cccc(N)c2c1,0.112,0.065
CCc1ccc2cccc(O)c2c1 + chlorine (ClCl) = Oc1cccc2ccc(CCCl)cc12 + hydrogen chloride (Cl),-1.254,-1.231
CCc1ccc2cccc(O)c2c1 + chlorine (ClCl) = CCc1cc(Cl)c2cccc(O)c2c1 + hydrogen chloride (Cl),-1.277,-1.252
CCc1ccc2cccc(O)c2c1 + chlorine (ClCl) = CC(Cl)c1ccc2cccc(O)c2c1 + hydrogen chloride (Cl),-1.323,-1.284
CCc1ccc2cccc(O)c2c1 + nitric acid (O[N+](=O)[O-]) = CCc1cc([N+](=O)[O-])c2cccc(O)c2c1 + water (O),-1.184,-1.123
CCc1ccc2cccc(O)c2c1 + chlorine (ClCl) = CCc1ccc2ccc(Cl)c(O)c2c1 + hydrogen chloride (Cl),-1.347,-1.317
CCc1ccc2cccc(O)c2c1 + methane (C) = ethane (CC) + Cc1ccc2cccc(O)c2c1,0.109,0.062
CCc1ccc2cccc(O)c2c1 + nitric acid (O[N+](=O)[O-]) = CCc1ccc2c([N+](=O)[O-])ccc(O)c2c1 + water (O),-1.213,-1.148
CCc1ccc2cccc(S(C)(=O)=O)c2c1 + chlorine (ClCl) = CCc1ccc2cccc(S(=O)(=O)CCl)c2c1 + hydrogen chloride (Cl),-1.005,-0.967
CCc1ccc2cccc(S(C)(=O)=O)c2c1 + chlorine (ClCl) = CCc1cc(Cl)c2cccc(S(C)(=O)=O)c2c1 + hydrogen chloride (Cl),-1.250,-1.221
CCc1ccc2cccc(S(C)(=O)=O)c2c1 + chlorine (ClCl) = CS(=O)(=O)c1cccc2ccc(CCCl)cc12 + hydrogen chloride (Cl),-1.259,-1.208
CCc1ccc2cccc(S(C)(=O)=O)c2c1 + chlorine (ClCl) = CCc1ccc2cccc(S(C)(=O)=O)c2c1Cl + hydrogen chloride (Cl),-0.746,-0.694
CCc1ccc2cccc(S(C)(=O)=O)c2c1 + nitric acid (O[N+](=O)[O-]) = CCc1ccc2cc([N+](=O)[O-])cc(S(C)(=O)=O)c2c1 + water (O),-1.253,-1.190
CCc1ccc2cccc(S(C)(=O)=O)c2c1 + methane (C) = ethane (CC) + Cc1ccc2cccc(S(C)(=O)=O)c2c1,0.111,0.062
CCc1ccc2cccc(S(C)(=O)=O)c2c1 + nitric acid (O[N+](=O)[O-]) = CCc1ccc2cccc(S(C)(=O)=O)c2c1[N+](=O)[O-] + water (O),-0.769,-0.654